**Geometry, computed (gas phase, Å, at the energy minimum)**

21
C7H10O4
H -2.107 2.741 1.487
H 1.130 1.795 -1.045
C -1.774 2.036 0.733
H -1.064 -2.644 0.191
C 0.986 -1.033 -0.560
O -0.913 -1.488 -2.023
H -1.930 1.011 1.073
C 1.040 0.151 0.393
O 0.315 3.191 0.902
H 1.666 -2.571 0.779
C -0.242 -0.721 -1.395
H -2.353 2.154 -0.182
C -0.322 2.273 0.439
C 0.395 1.266 -0.438
O -0.351 -2.512 0.822
H 0.428 -0.067 1.270
H 2.040 0.422 0.717
C 0.849 -2.405 0.079
O -0.534 0.599 -1.310
H 1.845 -1.027 -1.237
H 0.897 -3.171 -0.696

Structure: CC(=O)[C@H]1C[C@@H](CO)C(=O)O1

20
C9H6ClN3S
C -1.278 2.022 -2.091
H -1.896 2.902 -2.023
H -0.341 -3.340 1.646
C 1.478 -2.209 1.850
C 1.248 0.029 1.701
C -0.144 -0.110 1.501
N 2.047 -0.995 1.867
H 0.372 -0.634 -0.895
C -0.053 0.136 -1.517
C 0.128 0.170 -2.867
S -0.683 1.494 -3.592
C -1.281 1.549 0.311
H 0.691 -0.518 -3.474
H 2.131 -3.058 1.991
Cl 1.948 1.605 1.692
N -0.974 1.003 1.421
H -1.941 2.411 0.380
N -0.699 -1.314 1.488
C 0.117 -2.360 1.661
C -0.871 1.215 -1.052

Structure: Clc1nccnc1/N=C\c1ccsc1

19
C8H9NS
H -3.313 0.977 0.327
H -1.965 0.457 1.456
C -2.314 -0.929 -0.222
C 2.231 0.754 -1.039
C -1.476 0.239 -0.682
H 0.506 1.246 -2.236
S 2.212 -1.140 2.483
H 2.948 1.184 -1.723
C 1.688 -0.379 0.981
C 0.873 0.790 -1.327
C -2.426 0.382 0.483
H -1.766 0.713 -1.608
C -0.021 0.226 -0.421
H 3.707 0.107 0.397
C 2.660 0.159 0.136
H -3.123 -1.239 -0.865
H 0.974 -1.479 2.854
H -1.779 -1.716 0.287
N 0.386 -0.351 0.720

Structure: Sc1cccc(C2CC2)n1

41
C15H21FN4
C 0.958 2.322 0.332
H -3.211 0.499 -0.354
F 1.591 -3.599 4.505
H -1.489 -0.608 -1.344
H 0.804 1.013 -3.383
H 0.488 1.821 1.177
C 0.372 0.300 -2.677
C -1.086 0.109 -0.626
N -0.596 -1.989 0.445
C -0.819 2.403 -1.430
H -2.295 0.730 1.826
H 2.240 -0.853 -2.852
H 3.126 0.247 -0.935
C 0.957 -3.425 3.353
H -0.412 -0.254 -3.192
H 1.024 -1.590 -1.822
C 1.472 -0.639 -2.110
C 2.055 0.069 -0.845
H -0.083 -0.188 1.331
H 0.839 -1.283 3.026
H -0.764 3.707 0.329
C -0.078 -4.097 1.513
C -0.532 -0.714 0.487
H -2.806 2.203 1.344
N -2.226 2.183 -1.076
C 0.625 -2.283 2.695
C -0.097 1.035 -1.421
H -0.489 -4.784 0.798
C 1.264 1.372 -0.811
H 1.903 -0.541 0.044
C -0.048 -2.725 1.500
H 1.730 2.006 -1.579
H 0.480 4.057 -0.868
H -0.779 2.893 -2.402
H 1.831 2.865 0.692
C -0.059 3.254 -0.363
H -2.747 1.966 -1.916
H 0.684 -5.469 2.962
N 0.546 -4.521 2.666
C -2.263 1.023 -0.198
N -2.110 1.487 1.179

Structure: N[C@H]1N[C@H]2CC[C@H]3CCC[C@@]32[C@H]1/C=N/c1c[nH]c(F)c1

41
C15H21FN4
C 0.869 0.582 1.763
C 1.451 0.590 -0.615
H 3.092 0.093 -1.982
C -1.049 -0.782 -1.242
N -1.543 -3.228 0.248
H 3.165 -2.319 -0.776
H 0.077 1.335 1.770
H 2.346 2.115 2.299
H -2.453 -3.013 0.631
C -2.014 1.999 -0.305
H -5.055 2.914 -0.645
H 0.717 1.075 -1.260
N -1.898 -0.047 -1.851
C -3.050 2.841 -0.039
H -1.402 -0.242 0.789
C 2.273 1.658 0.147
H 3.292 1.734 -0.234
H 1.986 -1.700 1.628
N 0.746 -2.624 0.172
H 1.032 -3.537 0.502
H 3.022 0.552 1.861
H -0.566 -1.541 -1.854
C -2.551 1.010 -1.200
N -4.170 2.446 -0.690
F -3.099 3.930 0.718
C 2.301 -0.400 -1.415
C -3.868 1.322 -1.432
H 1.672 -0.940 -2.124
H -1.005 2.100 0.047
H 1.810 2.637 0.019
C 2.227 1.264 1.630
C 1.650 -1.557 0.593
C -0.562 -2.262 0.685
C 0.770 -0.265 0.492
H -4.598 0.838 -2.053
C 2.829 -1.370 -0.359
H -1.622 -3.223 -0.761
H 0.763 -0.013 2.671
H 3.668 -0.923 0.177
C -0.662 -0.794 0.209
H -0.594 -2.255 1.785

Structure: N[C@H]1N[C@H]2CC[C@@H]3CCC[C@@]32[C@H]1/C=N\c1c[nH]c(F)c1

31
C9H20O2
C 0.778 1.425 -0.696
O -1.502 0.551 -0.832
H -2.751 -1.046 0.551
H 0.026 -1.380 -0.810
H -0.526 2.777 -1.820
H 2.430 0.654 0.511
H -1.324 0.710 1.621
C -0.760 -1.714 1.160
H 1.103 -0.915 0.497
H 1.675 2.112 1.160
H -0.603 -3.657 2.113
H -1.798 1.461 -0.921
H -2.193 -2.504 -0.246
C 1.971 1.605 0.244
H 2.732 2.206 -0.255
C -2.193 -1.967 0.705
H -0.202 3.292 -0.149
O -0.623 1.212 1.197
C 1.242 0.757 -1.990
C 0.226 2.815 -1.030
C -0.052 -3.045 1.399
H 0.956 -2.894 1.787
C -0.335 0.573 -0.030
H 1.036 3.445 -1.398
H -2.720 -2.580 1.437
H 1.921 1.425 -2.521
H 1.778 -0.171 -1.794
H 0.397 0.538 -2.641
H 0.026 -3.606 0.466
C 0.064 -0.892 0.166
H -0.778 -1.185 2.119

Structure: CC(C)CC(O)(O)C(C)(C)C